A distorted molecule, calculated positions (Å) and forces (eV/Å, ±0.009). Atoms in the order of the SMILES, hydrogens last

C=C[C@@H](C[C@@H](C=C)C(C)C)[S@](C)=O:

Energy above the relaxed shape: 10.240 eV

33
positions, forces
C 2.990 -1.260 -2.169 -0.832 7.534 -3.288
C 1.890 -0.372 -2.022 3.552 -2.206 -0.052
C 0.721 -0.658 -1.178 -0.455 6.872 -1.832
C 0.628 0.547 -0.035 0.126 -2.406 -3.706
C -0.442 0.339 0.902 -1.032 0.054 3.208
C -0.454 -1.011 1.588 2.800 4.338 -1.195
C -1.322 -1.912 1.401 -1.451 -5.834 1.860
C -0.433 1.448 2.005 0.470 -2.352 0.604
C -0.110 2.803 1.483 -16.156 0.563 7.166
C -1.714 1.236 3.026 5.959 -7.085 -4.803
S -0.780 -0.424 -2.341 -1.442 -31.814 19.508
C -0.293 -1.952 -3.317 -2.287 2.696 -1.419
O -0.769 0.628 -2.933 1.602 29.601 -17.538
H 2.884 -2.054 -1.612 0.300 -4.531 2.387
H 3.957 -0.919 -2.779 -2.386 -1.150 1.534
H 1.932 0.604 -2.447 0.021 0.562 -0.565
H 0.807 -1.533 -0.735 -0.293 -4.304 1.944
H 0.555 1.490 -0.531 -0.180 0.571 -0.591
H 1.583 0.498 0.360 1.921 0.044 1.389
H -1.384 0.361 0.487 -2.116 0.563 -1.696
H 0.445 -1.086 2.128 0.836 -0.928 1.195
H -2.198 -1.889 0.790 -0.287 0.304 -0.267
H -1.121 -2.904 2.014 -0.806 1.844 -1.481
H 0.493 1.239 2.493 0.543 -0.890 1.491
H 0.548 3.046 0.921 8.553 2.632 -6.378
H -0.498 3.631 2.359 1.933 -1.991 -2.334
H -1.237 2.919 0.818 3.061 0.412 0.965
H -1.532 0.249 3.602 -0.903 0.844 -1.838
H -1.465 1.763 3.725 1.503 7.072 7.518
H -2.536 1.375 2.522 -4.619 0.582 -2.094
H 0.603 -1.600 -3.846 -0.091 -1.108 -0.063
H -1.238 -1.909 -3.962 1.570 -0.557 0.160
H -0.349 -2.858 -2.730 0.587 0.067 0.211